## Conformers (computed, gas phase, atoms numbered as in the SMILES, hydrogens last, ±0.4 kJ/mol)

### C(=N/[C@H](Cn1cnnn1)C1CC1)/[C@@H]1CCC[C@H]2CC[C@@H]2N1

| conformer | shape | energy above the lowest (kJ/mol) |
| --- | --- | --- |
| 1 | C1-N2-C3-C4 -106°; N2-C3-C4-N5 64°; C3-C4-N5-C6 -92°; N2-C3-C10-C11 -90°; N2-C1-C13-C14 -98° | 0.00 |
| 2 | C1-N2-C3-C4 -104°; N2-C3-C4-N5 70°; C3-C4-N5-C6 -87°; N2-C3-C10-C11 -158°; N2-C1-C13-C14 -88° | 4.87 |
| 3 | C1-N2-C3-C4 -102°; N2-C3-C4-N5 73°; C3-C4-N5-C6 -93°; N2-C3-C10-C11 -32°; N2-C1-C13-C14 -83° | 8.27 |
| 4 | C1-N2-C3-C4 -146°; N2-C3-C4-N5 -69°; C3-C4-N5-C6 69°; N2-C3-C10-C11 -169°; N2-C1-C13-C14 -109° | 14.39 |

### C[Si](C)(C)[C@H]1CCC[C@H]2C[C@H](C=O)N[C@]21Cc1ccncn1

| conformer | shape | energy above the lowest (kJ/mol) |
| --- | --- | --- |
| 1 | C1-Si2-C5-C6 -73°; C10-C11-C12-O13 -114°; N14-C15-C16-C17 62°; C15-C16-C17-C18 -87° | 0.00 |
| 2 | C1-Si2-C5-C6 78°; C10-C11-C12-O13 -117°; N14-C15-C16-C17 -65°; C15-C16-C17-C18 89°; hydrogen bond N14-H···O13 2.25 Å | 0.14 |
| 3 | C1-Si2-C5-C6 -40°; C10-C11-C12-O13 17°; N14-C15-C16-C17 180°; C15-C16-C17-C18 94°; Si2 on C5 equatorial; C10 on C9 equatorial; N14 on C15 axial; C16 on C15 equatorial | 3.97 |
| 4 | C1-Si2-C5-C6 162°; C10-C11-C12-O13 -116°; N14-C15-C16-C17 180°; C15-C16-C17-C18 -98°; hydrogen bond N14-H···O13 2.24 Å | 5.45 |